# Effects of one substituent (computed, isolated molecules, 298.15 K, ±2 kJ/mol)

## Bond dissociation enthalpy

substituent     molecule                   product                            bond dissociation enthalpy (kJ/mol)
H               BrCc1ccccc1                BrCc1[c]cccc1 + [H]                473.4
4-methylphenyl  Cc1ccc(-c2cccc(CBr)c2)cc1  Cc1ccc(-c2cc[c]c(CBr)c2)cc1 + [H]  474.6
methylsulfinyl  CS(=O)c1cccc(CBr)c1        CS(=O)c1cc[c]c(CBr)c1 + [H]        475.1
cyano           N#Cc1cccc(CBr)c1           N#Cc1cc[c]c(CBr)c1 + [H]           475.5
phosphonooxy    O=P(O)(O)Oc1cccc(CBr)c1    O=P(O)(O)Oc1cc[c]c(CBr)c1 + [H]    476.9
methylperoxy    COOc1cccc(CBr)c1           COOc1cc[c]c(CBr)c1 + [H]           477.6
hydroperoxy     OOc1cccc(CBr)c1            OOc1cc[c]c(CBr)c1 + [H]            477.9

## Deprotonation enthalpy

substituent      molecule                 product                      deprotonation enthalpy (kJ/mol)
nitro            O=C(NC[N+](=O)[O-])OCCl  O=C(N[CH-][N+](=O)[O-])OCCl  1428.9
formyl           O=CCNC(=O)OCCl           O=C[CH-]NC(=O)OCCl           1447.7
acetyl           CC(=O)CNC(=O)OCCl        CC(=O)[CH-]NC(=O)OCCl        1464.0
carboxy          O=C(O)CNC(=O)OCCl        O=C(O)[CH-]NC(=O)OCCl        1480.0
methylsulfonyl   CS(=O)(=O)CNC(=O)OCCl    CS(=O)(=O)[CH-]NC(=O)OCCl    1489.1
methoxycarbonyl  COC(=O)CNC(=O)OCCl       COC(=O)[CH-]NC(=O)OCCl       1491.1
cyano            N#CCNC(=O)OCCl           N#C[CH-]NC(=O)OCCl           1501.5
carbamoyl        NC(=O)CNC(=O)OCCl        NC(=O)[CH-]NC(=O)OCCl        1513.8

## Proton affinity

substituent      molecule                                 product                         proton affinity (kJ/mol)
methylsulfonyl   CC(C)(C)c1ncccc1S(C)(=O)=O               CC(C)(C)c1[nH+]cccc1S(C)(=O)=O  932.9
formyl           CC(C)(C)c1ncccc1C=O                      CC(C)(C)c1[nH+]cccc1C=O         939.0
fluoro           CC(C)(C)c1ncccc1F                        CC(C)(C)c1[nH+]cccc1F           940.9
carboxy          CC(C)(C)c1ncccc1C(=O)O                   CC(C)(C)c1[nH+]cccc1C(=O)O      947.0
carbamoyl        CC(C)(C)c1ncccc1C(N)=O                   CC(C)(C)c1[nH+]cccc1C(N)=O      955.3
methoxycarbonyl  COC(=O)c1cccnc1C(C)(C)C                  COC(=O)c1ccc[nH+]c1C(C)(C)C     956.1
H                CC(C)(C)c1ccccn1 (2-tert-butylpyridine)  CC(C)(C)c1cccc[nH+]1            960.0
mercapto         CC(C)(C)c1ncccc1S                        CC(C)(C)c1[nH+]cccc1S           960.9
methyl           Cc1cccnc1C(C)(C)C                        Cc1ccc[nH+]c1C(C)(C)C           975.3
methoxy          COc1cccnc1C(C)(C)C                       COc1ccc[nH+]c1C(C)(C)C          977.4
dimethylamino    CN(C)c1cccnc1C(C)(C)C                    CN(C)c1ccc[nH+]c1C(C)(C)C       977.6
benzyl           CC(C)(C)c1ncccc1Cc1ccccc1                CC(C)(C)c1[nH+]cccc1Cc1ccccc1   981.2
aminomethyl      CC(C)(C)c1ncccc1CN                       CC(C)(C)c1[nH+]cccc1CN          981.3
2-hydroxyethyl   CC(C)(C)c1ncccc1CCO                      CC(C)(C)c1[nH+]cccc1CCO         982.8
amino            CC(C)(C)c1ncccc1N                        CC(C)(C)c1[nH+]cccc1N           983.6